# Heats of reaction (calculated, isolated molecules, 298.15 K, machine-learned potential, ±3 kJ/mol)

| reaction | ΔH (kJ/mol) | Gibbs energy of reaction (kJ/mol) |
| --- | --- | --- |
| CNC1CNCC(Cl)CN1 + hydrogen chloride (Cl) -> CNC1CNCCCN1 + chlorine (ClCl) | 136 | 134 |
| CNC1(Cl)CNCCCN1 + hydrogen chloride (Cl) -> CNC1CNCCCN1 + chlorine (ClCl) | 164 | 162 |